**Bond dissociation enthalpy by substituent (computed, isolated molecules, 298.15 K, from a machine-learned potential, ±2 kJ/mol)**

substituent: molecule; product; bond dissociation enthalpy (kJ/mol)
tert-butyl: CC(C)(C)CNCS(C)(=O)=O; CC(C)(C)C[NH] + [CH2]S(C)(=O)=O; 358.8
isopropyl: CC(C)CNCS(C)(=O)=O; CC(C)C[NH] + [CH2]S(C)(=O)=O; 359.7
ethyl: CCCNCS(C)(=O)=O; CCC[NH] + [CH2]S(C)(=O)=O; 359.9
hydroxymethyl: CS(=O)(=O)CNCCO; [CH2]S(C)(=O)=O + [NH]CCO; 360.3
mercapto: CS(=O)(=O)CNCS; [CH2]S(C)(=O)=O + [NH]CS; 362.8
trifluoromethyl: CS(=O)(=O)CNCC(F)(F)F; [CH2]S(C)(=O)=O + [NH]CC(F)(F)F; 362.8
amino: CS(=O)(=O)CNCN; [CH2]S(C)(=O)=O + [NH]CN; 362.9
carbamoyl: CS(=O)(=O)CNCC(N)=O; [CH2]S(C)(=O)=O + [NH]CC(N)=O; 363.1
methylsulfonyl: CS(=O)(=O)CNCS(C)(=O)=O; [CH2]S(C)(=O)=O + CS(=O)(=O)C[NH]; 363.7
vinyl: C=CCNCS(C)(=O)=O; C=CC[NH] + [CH2]S(C)(=O)=O; 364.0
methylthio: CSCNCS(C)(=O)=O; CSC[NH] + [CH2]S(C)(=O)=O; 364.9
ethynyl: C#CCNCS(C)(=O)=O; C#CC[NH] + [CH2]S(C)(=O)=O; 365.7
phenyl: CS(=O)(=O)CNCc1ccccc1; [CH2]S(C)(=O)=O + [NH]Cc1ccccc1; 366.0
cyano: CS(=O)(=O)CNCC#N; [CH2]S(C)(=O)=O + N#CC[NH]; 367.0
dimethylamino: CN(C)CNCS(C)(=O)=O; CN(C)C[NH] + [CH2]S(C)(=O)=O; 367.4
methoxy: COCNCS(C)(=O)=O; COC[NH] + [CH2]S(C)(=O)=O; 367.8
methoxycarbonyl: COC(=O)CNCS(C)(=O)=O; COC(=O)C[NH] + [CH2]S(C)(=O)=O; 367.9
hydroxy: CS(=O)(=O)CNCO; [CH2]S(C)(=O)=O + [NH]CO; 374.4
acetamido: CC(=O)NCNCS(C)(=O)=O; CC(=O)NC[NH] + [CH2]S(C)(=O)=O; 375.8
acetoxy: CC(=O)OCNCS(C)(=O)=O; CC(=O)OC[NH] + [CH2]S(C)(=O)=O; 377.4